**Calculated isomers of C11H20NOP (isolated molecules, 298.15 K, ±0.2 kcal/mol)**

isomer	relative enthalpy (kcal/mol)
CP(C)[C@]12CC[C@H](C(N)=O)C[C@H]1CC2	0.0
CP(C)[C@]12CC[C@@H](C(N)=O)C[C@H]1CC2	0.9
CP(C)[C@]12CC[C@H](C(N)=O)C[C@@H]1CC2	11.2
CP(C)[C@]12CC[C@@H](C(N)=O)C[C@@H]1CC2	12.0